## Computed conformers (isolated molecules, atoms numbered as in the SMILES, hydrogens last, ±0.1 kcal/mol)

### CC(=O)C[C@@H]1CCC=C[C@@H]1CC(=O)O

conformer: shape | relative energy (kcal/mol)
- 1: C1-C2-C4-C5 68°; C2-C4-C5-C6 177°; C9-C10-C11-C12 62°; C10-C11-C12-O13 15°; C11-C12-O14-H30 -177° | 0.00
- 2: C1-C2-C4-C5 176°; C2-C4-C5-C6 -74°; C9-C10-C11-C12 63°; C10-C11-C12-O13 22°; C11-C12-O14-H30 -177° | 0.17
- 3: C1-C2-C4-C5 170°; C2-C4-C5-C6 57°; C9-C10-C11-C12 156°; C10-C11-C12-O13 -2°; C11-C12-O14-H30 180° | 0.57
- 4: C1-C2-C4-C5 -172°; C2-C4-C5-C6 -158°; C9-C10-C11-C12 -51°; C10-C11-C12-O13 -7°; C11-C12-O14-H30 179° | 0.61
- 5: C1-C2-C4-C5 -66°; C2-C4-C5-C6 -52°; C9-C10-C11-C12 70°; C10-C11-C12-O13 13°; C11-C12-O14-H30 -178° | 0.77

### CC(=O)C[C@@H]1CCC=C[C@H]1CC(=O)O

- 1: C1-C2-C4-C5 168°; C2-C4-C5-C6 -64°; C9-C10-C11-C12 -163°; C10-C11-C12-O13 16°; C11-C12-O14-H30 -178° | 0.00
- 2: C1-C2-C4-C5 166°; C2-C4-C5-C6 -72°; C9-C10-C11-C12 -69°; C10-C11-C12-O13 -17°; C11-C12-O14-H30 178° | 0.05
- 3: C1-C2-C4-C5 164°; C2-C4-C5-C6 -67°; C9-C10-C11-C12 -148°; C10-C11-C12-O13 17°; C11-C12-O14-H30 -177° | 0.70
- 4: C1-C2-C4-C5 167°; C2-C4-C5-C6 -65°; C9-C10-C11-C12 -175°; C10-C11-C12-O13 -129°; C11-C12-O14-H30 180° | 0.93
- 5: C1-C2-C4-C5 176°; C2-C4-C5-C6 -167°; C9-C10-C11-C12 -174°; C10-C11-C12-O13 -164°; C11-C12-O14-H30 -10°; hydrogen bond O14-H···O3 1.86 Å | 0.98